Calculated conformers of N#CC/C=C/OCCO (gas phase, atoms numbered as in the SMILES, hydrogens last, ±0.4 kJ/mol)

conformer: shape, relative energy (kJ/mol)
- 1: C2-C3-C4-C5 1°; C4-C5-O6-C7 0°; C5-O6-C7-C8 -178°; O6-C7-C8-O9 64°; C7-C8-O9-H18 -57°, 0.0
- 2: C2-C3-C4-C5 -121°; C4-C5-O6-C7 0°; C5-O6-C7-C8 178°; O6-C7-C8-O9 -63°; C7-C8-O9-H18 58°, 0.9
- 3: C2-C3-C4-C5 -1°; C4-C5-O6-C7 -176°; C5-O6-C7-C8 -175°; O6-C7-C8-O9 63°; C7-C8-O9-H18 -56°, 5.6
- 4: C2-C3-C4-C5 -3°; C4-C5-O6-C7 -164°; C5-O6-C7-C8 79°; O6-C7-C8-O9 60°; C7-C8-O9-H18 -51°, 6.9
- 5: C2-C3-C4-C5 -119°; C4-C5-O6-C7 -1°; C5-O6-C7-C8 83°; O6-C7-C8-O9 61°; C7-C8-O9-H18 -53°, 8.5